Computed conformers (isolated molecules, atoms numbered as in the SMILES, hydrogens last, from a machine-learned potential, ±0.1 kcal/mol)

**c1ccc([C@H](CCC[C@@]23CCC[C@@H]2OCC3)c2cnn[nH]2)nc1**

conformer,shape,energy above the lowest (kcal/mol)
1,C3-C4-C5-C6 -113°; C4-C5-C6-C7 60°; C5-C6-C7-C8 178°; C6-C7-C8-C9 177°; C7-C8-C9-C10 57°; hydrogen bond N21-H···N22 2.29 Å,0.00
2,C3-C4-C5-C6 -89°; C4-C5-C6-C7 -64°; C5-C6-C7-C8 -177°; C6-C7-C8-C9 -178°; C7-C8-C9-C10 57°; hydrogen bond N21-H···N22 2.14 Å,0.78
3,C3-C4-C5-C6 -114°; C4-C5-C6-C7 56°; C5-C6-C7-C8 63°; C6-C7-C8-C9 179°; C7-C8-C9-C10 65°,0.93
4,C3-C4-C5-C6 -114°; C4-C5-C6-C7 61°; C5-C6-C7-C8 179°; C6-C7-C8-C9 -179°; C7-C8-C9-C10 66°; hydrogen bond N21-H···N22 2.29 Å,1.08
5,C3-C4-C5-C6 -108°; C4-C5-C6-C7 -177°; C5-C6-C7-C8 -63°; C6-C7-C8-C9 177°; C7-C8-C9-C10 -64°; hydrogen bond N21-H···N22 2.28 Å,1.55

**c1ccc([C@H](CCO[C@H]2CCCSC2)c2cscn2)nc1**

conformer,shape,energy above the lowest (kcal/mol)
1,C3-C4-C5-C6 -120°; C4-C5-C6-C7 64°; C5-C6-C7-O8 52°; C6-C7-O8-C9 74°; C7-O8-C9-C10 139°; O8 on C9 axial,0.00
2,C3-C4-C5-C6 65°; C4-C5-C6-C7 62°; C5-C6-C7-O8 65°; C6-C7-O8-C9 -172°; C7-O8-C9-C10 84°; O8 on C9 axial,0.36
3,C3-C4-C5-C6 65°; C4-C5-C6-C7 176°; C5-C6-C7-O8 -178°; C6-C7-O8-C9 -173°; C7-O8-C9-C10 83°; O8 on C9 equatorial,0.77
4,C3-C4-C5-C6 -151°; C4-C5-C6-C7 62°; C5-C6-C7-O8 59°; C6-C7-O8-C9 -172°; C7-O8-C9-C10 163°; O8 on C9 equatorial,0.90
5,C3-C4-C5-C6 -155°; C4-C5-C6-C7 58°; C5-C6-C7-O8 49°; C6-C7-O8-C9 179°; C7-O8-C9-C10 59°; O8 on C9 axial,0.97

**c1ccc([C@H](COc2ccncn2)SC2CC2)cc1**

conformer,shape,energy above the lowest (kcal/mol)
1,C3-C4-C5-C6 71°; C4-C5-C6-O7 -177°; C5-C6-O7-C8 -75°; C6-O7-C8-C9 177°; C4-C5-S14-C15 -59°,0.00
2,C3-C4-C5-C6 -151°; C4-C5-C6-O7 50°; C5-C6-O7-C8 75°; C6-O7-C8-C9 -179°; C4-C5-S14-C15 51°,0.70
3,C3-C4-C5-C6 63°; C4-C5-C6-O7 173°; C5-C6-O7-C8 177°; C6-O7-C8-C9 -179°; C4-C5-S14-C15 -54°,0.77
4,C3-C4-C5-C6 -111°; C4-C5-C6-O7 63°; C5-C6-O7-C8 -104°; C6-O7-C8-C9 172°; C4-C5-S14-C15 -58°,0.79
5,C3-C4-C5-C6 -124°; C4-C5-C6-O7 63°; C5-C6-O7-C8 -178°; C6-O7-C8-C9 177°; C4-C5-S14-C15 -170°,0.85

**c1ccc(C[C@H](Nc2cnnc3nn[nH]c23)c2nn[nH]n2)cc1**

conformer,shape,energy above the lowest (kcal/mol)
1,C3-C4-C5-C6 -66°; C4-C5-C6-N7 -54°; C5-C6-N7-C8 119°; C6-N7-C8-C9 -130°; C5-C6-C17-N18 -156°; hydrogen bond N15-H···N18 2.02 Å,0.00
2,C3-C4-C5-C6 -90°; C4-C5-C6-N7 56°; C5-C6-N7-C8 61°; C6-N7-C8-C9 23°; C5-C6-C17-N18 105°,1.99
3,C3-C4-C5-C6 -94°; C4-C5-C6-N7 58°; C5-C6-N7-C8 171°; C6-N7-C8-C9 -17°; C5-C6-C17-N18 -65°,2.21
4,C3-C4-C5-C6 101°; C4-C5-C6-N7 -58°; C5-C6-N7-C8 174°; C6-N7-C8-C9 -100°; C5-C6-C17-N18 58°; hydrogen bond N15-H···N18 2.30 Å,3.46
5,C3-C4-C5-C6 108°; C4-C5-C6-N7 -53°; C5-C6-N7-C8 161°; C6-N7-C8-C9 12°; C5-C6-C17-N18 57°,3.64

**c1ccc(C[C@]23CCCC[C@]24CCC[C@H]4NCS3)cc1**

conformer,shape,energy above the lowest (kcal/mol)
1,C3-C4-C5-C6 -90°; C4-C5-C6-C7 -56°; C5 on C6 equatorial; S18 on C6 axial; C12 on C11 axial; C15 on C11 equatorial; C5 on C6 axial; C7 on C6 equatorial; C10 on C11 axial; C12 on C11 equatorial; C14 on C15 equatorial,0.00
2,C3-C4-C5-C6 83°; C4-C5-C6-C7 -168°; C5 on C6 equatorial; S18 on C6 axial; C12 on C11 axial; C15 on C11 equatorial; C5 on C6 axial; C7 on C6 equatorial; C10 on C11 axial; C12 on C11 equatorial; C14 on C15 equatorial,1.38
3,C3-C4-C5-C6 -74°; C4-C5-C6-C7 62°; C5 on C6 equatorial; S18 on C6 axial; C12 on C11 axial; C15 on C11 equatorial; C5 on C6 axial; C7 on C6 equatorial; C10 on C11 axial; C12 on C11 equatorial; C14 on C15 equatorial,2.33
4,C3-C4-C5-C6 93°; C4-C5-C6-C7 -56°; C5 on C6 equatorial; S18 on C6 axial; C12 on C11 axial; C15 on C11 equatorial; C5 on C6 axial; C7 on C6 equatorial; C10 on C11 axial; C12 on C11 equatorial; C14 on C15 equatorial,2.73

**c1ccc(C[C@]23CCCC[C@]24CCC[C@@H]4NCS3)cc1**

conformer,shape,energy above the lowest (kcal/mol)
1,C3-C4-C5-C6 -89°; C4-C5-C6-C7 -53°; C5 on C6 equatorial; S18 on C6 axial; C12 on C11 axial; C15 on C11 equatorial; C5 on C6 axial; C7 on C6 equatorial; C10 on C11 axial; C12 on C11 equatorial; C14 on C15 axial,0.00
2,C3-C4-C5-C6 -103°; C4-C5-C6-C7 -173°,1.33
3,C3-C4-C5-C6 -93°; C4-C5-C6-C7 -63°,2.77
4,C3-C4-C5-C6 87°; C4-C5-C6-C7 -75°,2.84